Heats of reaction (calculated, gas phase, 298.15 K, from a machine-learned potential, ±3 kJ/mol)

{"reaction": "CC(C)c1cnccc1-c1ccccc1 + chlorine, ClCl → CC(CCl)c1cnccc1-c1ccccc1 + hydrogen chloride, Cl", "type": "chlorination of a saturated carbon", "delta_h_kj_per_mol": -120.2}
{"reaction": "CC(C)c1cnccc1-c1ccccc1 + methane, C → ethane, CC + CCc1cnccc1-c1ccccc1", "type": "exchange of groups with methane", "delta_h_kj_per_mol": 11.3}
{"reaction": "CC(C)c1cnccc1-c1ccccc1 + nitric acid, O[N+](=O)[O-] → CC(C)c1cnccc1-c1cccc([N+](=O)[O-])c1 + water, O", "type": "nitration of the aromatic ring with nitric acid", "delta_h_kj_per_mol": -128.3}
{"reaction": "CC(C)c1cnccc1-c1ccccc1 + nitric acid, O[N+](=O)[O-] → CC(C)c1cnccc1-c1ccc([N+](=O)[O-])cc1 + water, O", "type": "nitration of the aromatic ring with nitric acid", "delta_h_kj_per_mol": -128.2}
{"reaction": "CC(C)c1cnccc1-c1ccccc1 + chlorine, ClCl → CC(C)c1c(-c2ccccc2)ccnc1Cl + hydrogen chloride, Cl", "type": "chlorination of the aromatic ring", "delta_h_kj_per_mol": -120.7}
{"reaction": "CC(C)c1cnccc1-c1ccccc1 + chlorine, ClCl → CC(C)c1cnccc1-c1ccccc1Cl + hydrogen chloride, Cl", "type": "chlorination of the aromatic ring", "delta_h_kj_per_mol": -124.6}
{"reaction": "CC(C)c1cnccc1-c1ccccc1 + chlorine, ClCl → CC(C)(Cl)c1cnccc1-c1ccccc1 + hydrogen chloride, Cl", "type": "chlorination of a saturated carbon", "delta_h_kj_per_mol": -116.2}
{"reaction": "CC(C)c1cnccc1Br + chlorine, ClCl → CC(C)c1cncc(Cl)c1Br + hydrogen chloride, Cl", "type": "chlorination of the aromatic ring", "delta_h_kj_per_mol": -111.7}
{"reaction": "CC(C)c1cnccc1Br + methane, C → propane, CCC + Cc1cnccc1Br", "type": "exchange of groups with methane", "delta_h_kj_per_mol": 11.3}
{"reaction": "CC(C)c1cnccc1Br + hydrogen chloride, Cl → CC(C)c1cnccc1Cl + hydrogen bromide, Br", "type": "exchange of bromine for chlorine", "delta_h_kj_per_mol": 4.0}
{"reaction": "CC(C)c1cnccc1Br + nitric acid, O[N+](=O)[O-] → CC(C)c1cnc([N+](=O)[O-])cc1Br + water, O", "type": "nitration of the aromatic ring with nitric acid", "delta_h_kj_per_mol": -117.3}
{"reaction": "CC(C)c1cnccc1Br + methane, C → ethane, CC + CCc1cnccc1Br", "type": "exchange of groups with methane", "delta_h_kj_per_mol": 12.4}
{"reaction": "CC(C)c1cnccc1Br + chlorine, ClCl → CC(C)c1cnc(Cl)cc1Br + hydrogen chloride, Cl", "type": "chlorination of the aromatic ring", "delta_h_kj_per_mol": -126.6}
{"reaction": "CC(C)c1cnccc1Br + nitric acid, O[N+](=O)[O-] → CC(C)c1cncc([N+](=O)[O-])c1Br + water, O", "type": "nitration of the aromatic ring with nitric acid", "delta_h_kj_per_mol": -91.7}
{"reaction": "CC(C)c1cnccc1Br + chlorine, ClCl → CC(C)(Cl)c1cnccc1Br + hydrogen chloride, Cl", "type": "chlorination of a saturated carbon", "delta_h_kj_per_mol": -111.3}
{"reaction": "CC(C)c1cnccc1C#N + nitric acid, O[N+](=O)[O-] → CC(C)c1cnc([N+](=O)[O-])cc1C#N + water, O", "type": "nitration of the aromatic ring with nitric acid", "delta_h_kj_per_mol": -112.5}
{"reaction": "CC(C)c1cnccc1C#N + methane, C → propane, CCC + Cc1cnccc1C#N", "type": "exchange of groups with methane", "delta_h_kj_per_mol": 13.2}
{"reaction": "CC(C)c1cnccc1C#N + chlorine, ClCl → CC(C)c1cncc(Cl)c1C#N + hydrogen chloride, Cl", "type": "chlorination of the aromatic ring", "delta_h_kj_per_mol": -112.1}
{"reaction": "CC(C)c1cnccc1C#N + chlorine, ClCl → CC(C)c1cnc(Cl)cc1C#N + hydrogen chloride, Cl", "type": "chlorination of the aromatic ring", "delta_h_kj_per_mol": -123.9}
{"reaction": "CC(C)c1cnccc1C#N + chlorine, ClCl → CC(CCl)c1cnccc1C#N + hydrogen chloride, Cl", "type": "chlorination of a saturated carbon", "delta_h_kj_per_mol": -118.5}
{"reaction": "CC(C)c1cnccc1C#N + water, O → CC(C)c1cnccc1C(N)=O", "type": "addition of water to the C≡N bond", "delta_h_kj_per_mol": -68.1}
{"reaction": "CC(C)c1cnccc1C#N + nitric acid, O[N+](=O)[O-] → CC(C)c1cncc([N+](=O)[O-])c1C#N + water, O", "type": "nitration of the aromatic ring with nitric acid", "delta_h_kj_per_mol": -92.2}
{"reaction": "CC(C)c1cnccc1C#N + methane, C → ethane, CC + CCc1cnccc1C#N", "type": "exchange of groups with methane", "delta_h_kj_per_mol": 12.9}
{"reaction": "CC(C)c1cnccc1C(=O)O + methylamine, CN → CNC(=O)c1ccncc1C(C)C + water, O", "type": "condensation of the acid with methylamine", "delta_h_kj_per_mol": -32.0}
{"reaction": "CC(C)c1cnccc1C(=O)O + methane, C → Cc1ccncc1C(C)C + formic acid, O=CO", "type": "exchange of groups with methane", "delta_h_kj_per_mol": 25.6}
{"reaction": "CC(C)c1cnccc1C(=O)O + chlorine, ClCl → CC(C)(Cl)c1cnccc1C(=O)O + hydrogen chloride, Cl", "type": "chlorination of a saturated carbon", "delta_h_kj_per_mol": -115.5}
{"reaction": "CC(C)c1cnccc1C(=O)O + chlorine, ClCl → CC(CCl)c1cnccc1C(=O)O + hydrogen chloride, Cl", "type": "chlorination of a saturated carbon", "delta_h_kj_per_mol": -121.2}
{"reaction": "CC(C)c1cnccc1C(=O)O + methanol, CO → COC(=O)c1ccncc1C(C)C + water, O", "type": "esterification with methanol", "delta_h_kj_per_mol": -21.8}
{"reaction": "CC(C)c1cnccc1C(=O)O + methane, C → propane, CCC + Cc1cnccc1C(=O)O", "type": "exchange of groups with methane", "delta_h_kj_per_mol": 8.4}
{"reaction": "CC(C)c1cnccc1C(=O)O + nitric acid, O[N+](=O)[O-] → CC(C)c1c(C(=O)O)ccnc1[N+](=O)[O-] + water, O", "type": "nitration of the aromatic ring with nitric acid", "delta_h_kj_per_mol": -99.8}
{"reaction": "CC(C)c1cnccc1C(=O)O + nitric acid, O[N+](=O)[O-] → CC(C)c1cnc([N+](=O)[O-])cc1C(=O)O + water, O", "type": "nitration of the aromatic ring with nitric acid", "delta_h_kj_per_mol": -117.9}
{"reaction": "CC(C)c1cnccc1C(C)(C)C + chlorine, ClCl → CC(C)(C)c1ccncc1C(C)(C)Cl + hydrogen chloride, Cl", "type": "chlorination of a saturated carbon", "delta_h_kj_per_mol": -77.6}
{"reaction": "CC(C)c1cnccc1C(C)(C)C + chlorine, ClCl → CC(C)c1c(C(C)(C)C)ccnc1Cl + hydrogen chloride, Cl", "type": "chlorination of the aromatic ring", "delta_h_kj_per_mol": -113.3}
{"reaction": "CC(C)c1cnccc1C(C)(C)C + methane, C → isobutane, CC(C)C + Cc1ccncc1C(C)C", "type": "exchange of groups with methane", "delta_h_kj_per_mol": -5.8}
{"reaction": "CC(C)c1cnccc1C(C)(C)C + methane, C → ethane, CC + CCc1cnccc1C(C)(C)C", "type": "exchange of groups with methane", "delta_h_kj_per_mol": 13.7}
{"reaction": "CC(C)c1cnccc1C(C)(C)C + nitric acid, O[N+](=O)[O-] → CC(C)c1c(C(C)(C)C)ccnc1[N+](=O)[O-] + water, O", "type": "nitration of the aromatic ring with nitric acid", "delta_h_kj_per_mol": -101.9}
{"reaction": "CC(C)c1cnccc1C(C)(C)C + chlorine, ClCl → CC(C)c1cnc(Cl)cc1C(C)(C)C + hydrogen chloride, Cl", "type": "chlorination of the aromatic ring", "delta_h_kj_per_mol": -131.3}
{"reaction": "CC(C)c1cnccc1C(C)(C)C + chlorine, ClCl → CC(CCl)c1cnccc1C(C)(C)C + hydrogen chloride, Cl", "type": "chlorination of a saturated carbon", "delta_h_kj_per_mol": -121.4}
{"reaction": "CC(C)c1cnccc1C(C)(C)C + nitric acid, O[N+](=O)[O-] → CC(C)c1cnc([N+](=O)[O-])cc1C(C)(C)C + water, O", "type": "nitration of the aromatic ring with nitric acid", "delta_h_kj_per_mol": -126.6}
{"reaction": "CC(C)c1cnccc1CO + chlorine, ClCl → CC(C)c1cncc(Cl)c1CO + hydrogen chloride, Cl", "type": "chlorination of the aromatic ring", "delta_h_kj_per_mol": -117.2}
{"reaction": "CC(C)c1cnccc1CO + chlorine, ClCl → CC(CCl)c1cnccc1CO + hydrogen chloride, Cl", "type": "chlorination of a saturated carbon", "delta_h_kj_per_mol": -121.2}
{"reaction": "CC(C)c1cnccc1CO + methane, C → ethane, CC + CCc1cnccc1CO", "type": "exchange of groups with methane", "delta_h_kj_per_mol": 13.6}
{"reaction": "CC(C)c1cnccc1CO + chlorine, ClCl → CC(C)c1c(CO)ccnc1Cl + hydrogen chloride, Cl", "type": "chlorination of the aromatic ring", "delta_h_kj_per_mol": -118.5}
{"reaction": "CC(C)c1cnccc1CO + nitric acid, O[N+](=O)[O-] → CC(C)c1c(CO)ccnc1[N+](=O)[O-] + water, O", "type": "nitration of the aromatic ring with nitric acid", "delta_h_kj_per_mol": -108.4}
{"reaction": "CC(C)c1cnccc1CO + chlorine, ClCl → CC(C)c1cnccc1C(O)Cl + hydrogen chloride, Cl", "type": "chlorination of a saturated carbon", "delta_h_kj_per_mol": -135.6}
{"reaction": "CC(C)c1cnccc1CO → CC(C)c1cnccc1C=O + hydrogen, [H][H]", "type": "loss of hydrogen from the alcohol", "delta_h_kj_per_mol": 69.6}
{"reaction": "CC(C)c1cnccc1CO + nitric acid, O[N+](=O)[O-] → CC(C)c1cnc([N+](=O)[O-])cc1CO + water, O", "type": "nitration of the aromatic ring with nitric acid", "delta_h_kj_per_mol": -122.9}
{"reaction": "CC(C)c1cnccc1F + nitric acid, O[N+](=O)[O-] → CC(C)c1cncc([N+](=O)[O-])c1F + water, O", "type": "nitration of the aromatic ring with nitric acid", "delta_h_kj_per_mol": -90.7}
{"reaction": "CC(C)c1cnccc1F + chlorine, ClCl → CC(C)c1cnc(Cl)cc1F + hydrogen chloride, Cl", "type": "chlorination of the aromatic ring", "delta_h_kj_per_mol": -126.2}
{"reaction": "CC(C)c1cnccc1F + chlorine, ClCl → CC(CCl)c1cnccc1F + hydrogen chloride, Cl", "type": "chlorination of a saturated carbon", "delta_h_kj_per_mol": -118.6}
{"reaction": "CC(C)c1cnccc1F + chlorine, ClCl → CC(C)c1cncc(Cl)c1F + hydrogen chloride, Cl", "type": "chlorination of the aromatic ring", "delta_h_kj_per_mol": -109.1}
{"reaction": "CC(C)c1cnccc1F + chlorine, ClCl → CC(C)(Cl)c1cnccc1F + hydrogen chloride, Cl", "type": "chlorination of a saturated carbon", "delta_h_kj_per_mol": -122.6}
{"reaction": "CC(C)c1cnccc1F + methane, C → propane, CCC + Cc1cnccc1F", "type": "exchange of groups with methane", "delta_h_kj_per_mol": 12.9}
{"reaction": "CC(C)c1cnccc1F + nitric acid, O[N+](=O)[O-] → CC(C)c1c(F)ccnc1[N+](=O)[O-] + water, O", "type": "nitration of the aromatic ring with nitric acid", "delta_h_kj_per_mol": -108.1}
{"reaction": "CC(C)c1cnccc1N + methane, C → propane, CCC + Cc1cnccc1N", "type": "exchange of groups with methane", "delta_h_kj_per_mol": 9.5}
{"reaction": "CC(C)c1cnccc1N + nitric acid, O[N+](=O)[O-] → CC(C)c1cnc([N+](=O)[O-])cc1N + water, O", "type": "nitration of the aromatic ring with nitric acid", "delta_h_kj_per_mol": -127.2}
{"reaction": "CC(C)c1cnccc1N + nitric acid, O[N+](=O)[O-] → CC(C)c1c(N)ccnc1[N+](=O)[O-] + water, O", "type": "nitration of the aromatic ring with nitric acid", "delta_h_kj_per_mol": -111.7}
{"reaction": "CC(C)c1cnccc1N + chlorine, ClCl → CC(C)(Cl)c1cnccc1N + hydrogen chloride, Cl", "type": "chlorination of a saturated carbon", "delta_h_kj_per_mol": -134.0}
{"reaction": "CC(C)c1cnccc1N + chlorine, ClCl → CC(CCl)c1cnccc1N + hydrogen chloride, Cl", "type": "chlorination of a saturated carbon", "delta_h_kj_per_mol": -122.2}
{"reaction": "CC(C)c1cnccc1N + methane, C → ethane, CC + CCc1cnccc1N", "type": "exchange of groups with methane", "delta_h_kj_per_mol": 12.1}
{"reaction": "CC(C)c1cnccc1N + chlorine, ClCl → CC(C)c1cnc(Cl)cc1N + hydrogen chloride, Cl", "type": "chlorination of the aromatic ring", "delta_h_kj_per_mol": -131.6}
{"reaction": "CC(C)c1cnccc1N + chlorine, ClCl → CC(C)c1cncc(Cl)c1N + hydrogen chloride, Cl", "type": "chlorination of the aromatic ring", "delta_h_kj_per_mol": -126.0}
{"reaction": "CC(C)c1cnccc1N(C)C + nitric acid, O[N+](=O)[O-] → CC(C)c1cncc([N+](=O)[O-])c1N(C)C + water, O", "type": "nitration of the aromatic ring with nitric acid", "delta_h_kj_per_mol": -102.7}
{"reaction": "CC(C)c1cnccc1N(C)C + chlorine, ClCl → CN(C)c1ccncc1C(C)(C)Cl + hydrogen chloride, Cl", "type": "chlorination of a saturated carbon", "delta_h_kj_per_mol": -115.1}
{"reaction": "CC(C)c1cnccc1N(C)C + methane, C → ethane, CC + CCc1cnccc1N(C)C", "type": "exchange of groups with methane", "delta_h_kj_per_mol": 15.0}
{"reaction": "CC(C)c1cnccc1N(C)C + chlorine, ClCl → CC(C)c1c(N(C)C)ccnc1Cl + hydrogen chloride, Cl", "type": "chlorination of the aromatic ring", "delta_h_kj_per_mol": -119.9}
{"reaction": "CC(C)c1cnccc1N(C)C + nitric acid, O[N+](=O)[O-] → CC(C)c1c(N(C)C)ccnc1[N+](=O)[O-] + water, O", "type": "nitration of the aromatic ring with nitric acid", "delta_h_kj_per_mol": -105.1}
{"reaction": "CC(C)c1cnccc1N(C)C + chlorine, ClCl → CC(C)c1cnc(Cl)cc1N(C)C + hydrogen chloride, Cl", "type": "chlorination of the aromatic ring", "delta_h_kj_per_mol": -131.4}
{"reaction": "CC(C)c1cnccc1N(C)C + chlorine, ClCl → CC(C)c1cnccc1N(C)CCl + hydrogen chloride, Cl", "type": "chlorination of a saturated carbon", "delta_h_kj_per_mol": -138.6}
{"reaction": "CC(C)c1cnccc1O + chlorine, ClCl → CC(CCl)c1cnccc1O + hydrogen chloride, Cl", "type": "chlorination of a saturated carbon", "delta_h_kj_per_mol": -121.5}
{"reaction": "CC(C)c1cnccc1O + nitric acid, O[N+](=O)[O-] → CC(C)c1cncc([N+](=O)[O-])c1O + water, O", "type": "nitration of the aromatic ring with nitric acid", "delta_h_kj_per_mol": -135.5}
{"reaction": "CC(C)c1cnccc1O + nitric acid, O[N+](=O)[O-] → CC(C)c1cnc([N+](=O)[O-])cc1O + water, O", "type": "nitration of the aromatic ring with nitric acid", "delta_h_kj_per_mol": -123.1}
{"reaction": "CC(C)c1cnccc1O + methane, C → ethane, CC + CCc1cnccc1O", "type": "exchange of groups with methane", "delta_h_kj_per_mol": 12.2}
{"reaction": "CC(C)c1cnccc1O + chlorine, ClCl → CC(C)(Cl)c1cnccc1O + hydrogen chloride, Cl", "type": "chlorination of a saturated carbon", "delta_h_kj_per_mol": -135.8}
{"reaction": "CC(C)c1cnccc1O + methane, C → propane, CCC + Cc1cnccc1O", "type": "exchange of groups with methane", "delta_h_kj_per_mol": 11.0}
{"reaction": "CC(C)c1cnccc1O + chlorine, ClCl → CC(C)c1cncc(Cl)c1O + hydrogen chloride, Cl", "type": "chlorination of the aromatic ring", "delta_h_kj_per_mol": -126.6}
{"reaction": "CC(C)c1cnccc1O + chlorine, ClCl → CC(C)c1cnc(Cl)cc1O + hydrogen chloride, Cl", "type": "chlorination of the aromatic ring", "delta_h_kj_per_mol": -129.2}
{"reaction": "CC(C)c1cnccc1S + chlorine, ClCl → CC(C)(Cl)c1cnccc1S + hydrogen chloride, Cl", "type": "chlorination of a saturated carbon", "delta_h_kj_per_mol": -122.7}
{"reaction": "CC(C)c1cnccc1S + nitric acid, O[N+](=O)[O-] → CC(C)c1cnc([N+](=O)[O-])cc1S + water, O", "type": "nitration of the aromatic ring with nitric acid", "delta_h_kj_per_mol": -120.8}
{"reaction": "CC(C)c1cnccc1S + methane, C → ethane, CC + CCc1cnccc1S", "type": "exchange of groups with methane", "delta_h_kj_per_mol": 7.7}
{"reaction": "CC(C)c1cnccc1S + chlorine, ClCl → CC(C)c1cnc(Cl)cc1S + hydrogen chloride, Cl", "type": "chlorination of the aromatic ring", "delta_h_kj_per_mol": -132.0}
{"reaction": "CC(C)c1cnccc1S + chlorine, ClCl → CC(CCl)c1cnccc1S + hydrogen chloride, Cl", "type": "chlorination of a saturated carbon", "delta_h_kj_per_mol": -124.5}
{"reaction": "CC(C)c1cnccc1S + methane, C → propane, CCC + Cc1cnccc1S", "type": "exchange of groups with methane", "delta_h_kj_per_mol": 8.6}
{"reaction": "CC(C)c1cnccc1S + chlorine, ClCl → CC(C)c1cncc(Cl)c1S + hydrogen chloride, Cl", "type": "chlorination of the aromatic ring", "delta_h_kj_per_mol": -124.3}
{"reaction": "CC(C)c1cnccc1S + nitric acid, O[N+](=O)[O-] → CC(C)c1c(S)ccnc1[N+](=O)[O-] + water, O", "type": "nitration of the aromatic ring with nitric acid", "delta_h_kj_per_mol": -106.5}
{"reaction": "CC(C)c1cnccc1[N+](=O)[O-] + chlorine, ClCl → CC(C)c1cnc(Cl)cc1[N+](=O)[O-] + hydrogen chloride, Cl", "type": "chlorination of the aromatic ring", "delta_h_kj_per_mol": -123.1}
{"reaction": "CC(C)c1cnccc1[N+](=O)[O-] + nitric acid, O[N+](=O)[O-] → CC(C)c1cnc([N+](=O)[O-])cc1[N+](=O)[O-] + water, O", "type": "nitration of the aromatic ring with nitric acid", "delta_h_kj_per_mol": -110.8}
{"reaction": "CC(C)c1cnccc1[N+](=O)[O-] + methane, C → ethane, CC + CCc1cnccc1[N+](=O)[O-]", "type": "exchange of groups with methane", "delta_h_kj_per_mol": 11.9}
{"reaction": "CC(C)c1cnccc1[N+](=O)[O-] + nitric acid, O[N+](=O)[O-] → CC(C)c1cncc([N+](=O)[O-])c1[N+](=O)[O-] + water, O", "type": "nitration of the aromatic ring with nitric acid", "delta_h_kj_per_mol": -88.2}
{"reaction": "CC(C)c1cnccc1[N+](=O)[O-] + 3 hydrogen, [H][H] → CC(C)c1cnccc1N + 2 water, O", "type": "reduction of the nitro group with hydrogen", "delta_h_kj_per_mol": -484.0}
{"reaction": "CC(C)c1cnccc1[N+](=O)[O-] + methane, C → propane, CCC + Cc1cnccc1[N+](=O)[O-]", "type": "exchange of groups with methane", "delta_h_kj_per_mol": 10.7}
{"reaction": "CC(C)c1cnccc1[N+](=O)[O-] + chlorine, ClCl → CC(C)c1cncc(Cl)c1[N+](=O)[O-] + hydrogen chloride, Cl", "type": "chlorination of the aromatic ring", "delta_h_kj_per_mol": -105.1}
{"reaction": "CC(C)c1cnccc1[N+](=O)[O-] + chlorine, ClCl → CC(CCl)c1cnccc1[N+](=O)[O-] + hydrogen chloride, Cl", "type": "chlorination of a saturated carbon", "delta_h_kj_per_mol": -118.4}